## Proton affinities (calculated, isolated molecules, 298.15 K, from a machine-learned potential, ±0.6 kcal/mol)

### CC(=O)Nc1ccc(Br)nn1

| ion formed | atom | proton affinity (kcal/mol) |
| --- | --- | --- |
| CC(=O)Nc1ccc(Br)[nH+]n1 | N | 218.3 |
| CC(=[OH+])Nc1ccc(Br)nn1 | O | 214.4 |

### CC(=O)Nc1ccc(C(C)=O)nn1

| ion formed | atom | proton affinity (kcal/mol) |
| --- | --- | --- |
| CC(=O)Nc1ccc(C(C)=O)n[nH+]1 | N | 223.3 |
| CC(=O)Nc1ccc(C(C)=O)[nH+]n1 | N | 221.0 |
| CC(=O)c1ccc(NC(C)=[OH+])nn1 | O | 215.1 |
| CC(=O)Nc1ccc(C(C)=[OH+])nn1 | O | 208.1 |

### CC(=O)Nc1ccc(C(N)=O)nn1

| ion formed | atom | proton affinity (kcal/mol) |
| --- | --- | --- |
| CC(=O)Nc1ccc(C(N)=O)[nH+]n1 | N | 219.0 |
| CC(=[OH+])Nc1ccc(C(N)=O)nn1 | O | 214.7 |
| CC(=O)Nc1ccc(C(N)=[OH+])nn1 | O | 212.7 |

### CC(=O)Nc1ccc(C)nn1

| ion formed | atom | proton affinity (kcal/mol) |
| --- | --- | --- |
| CC(=O)Nc1ccc(C)[nH+]n1 | N | 226.9 |

### CC(=O)Nc1ccc(C2CC2)nn1

| ion formed | atom | proton affinity (kcal/mol) |
| --- | --- | --- |
| CC(=O)Nc1ccc(C2CC2)n[nH+]1 | N | 231.1 |
| CC(=O)Nc1ccc(C2CC2)[nH+]n1 | N | 228.7 |

### CC(=O)Nc1ccc(C=O)nn1

| ion formed | atom | proton affinity (kcal/mol) |
| --- | --- | --- |
| CC(=O)Nc1ccc(C=O)n[nH+]1 | N | 220.6 |
| CC(=O)Nc1ccc(C=O)[nH+]n1 | N | 216.7 |
| CC(=[OH+])Nc1ccc(C=O)nn1 | O | 212.6 |
| CC(=O)Nc1ccc(C=[OH+])nn1 | O | 201.2 |

### CC(=O)Nc1ccc(Cl)nn1

| ion formed | atom | proton affinity (kcal/mol) |
| --- | --- | --- |
| CC(=O)Nc1ccc(Cl)[nH+]n1 | N | 217.3 |
| CC(=[OH+])Nc1ccc(Cl)nn1 | O | 214.1 |

### CC(=O)Nc1ccc(NC(C)=O)nn1

| ion formed | atom | proton affinity (kcal/mol) |
| --- | --- | --- |
| CC(=O)Nc1ccc(NC(C)=[OH+])nn1 | O | 221.4 |